**Computed bond dissociation enthalpies of C=CC=CCC(C)C (isolated molecules, 298.15 K, ±1.9 kJ/mol)**

bond: radicals formed | bond dissociation enthalpy (kJ/mol)
- C-C: [CH]=C + [CH]=CCC(C)C | 486.4
- C-C: [CH]=CC=C + [CH2]C(C)C | 427.5
- C-C: [CH2]C=CC=C + C[CH]C | 285.6
- C-C: C=CC=CC[CH]C + [CH3] | 372.0
- C-H: [CH]=CC=CCC(C)C + [H] | 469.7
- C-H: C=[C]C=CCC(C)C + [H] | 422.5
- C-H: C=C[C]=CCC(C)C + [H] | 427.8
- C-H: C=CC=[C]CC(C)C + [H] | 454.8
- C-H: C=CC=C[CH]C(C)C + [H] | 338.3
- C-H: C=CC=CC[C](C)C + [H] | 407.0
- C-H: [CH2]C(C)CC=CC=C + [H] | 425.8